Effects of one substituent (calculated, isolated molecules, 298.15 K, machine-learned potential, ±3 kJ/mol):

Bond dissociation enthalpy

substituent: molecule | product | bond dissociation enthalpy (kJ/mol)
tert-butyl: CC(=O)NC(NC(=O)c1ccccc1)C(C)(C)C | CC(=O)NC([N]C(=O)c1ccccc1)C(C)(C)C + [H] | 440
vinyl: C=CC(NC(C)=O)NC(=O)c1ccccc1 | C=CC([N]C(=O)c1ccccc1)NC(C)=O + [H] | 452
acetyl: CC(=O)NC(NC(=O)c1ccccc1)C(C)=O | CC(=O)NC([N]C(=O)c1ccccc1)C(C)=O + [H] | 452
dimethylamino: CC(=O)NC(NC(=O)c1ccccc1)N(C)C | CC(=O)NC([N]C(=O)c1ccccc1)N(C)C + [H] | 457
nitro: CC(=O)NC(NC(=O)c1ccccc1)[N+](=O)[O-] | CC(=O)NC([N]C(=O)c1ccccc1)[N+](=O)[O-] + [H] | 458
methoxycarbonyl: COC(=O)C(NC(C)=O)NC(=O)c1ccccc1 | COC(=O)C([N]C(=O)c1ccccc1)NC(C)=O + [H] | 459
cyano: CC(=O)NC(C#N)NC(=O)c1ccccc1 | CC(=O)NC(C#N)[N]C(=O)c1ccccc1 + [H] | 460
acetoxy: CC(=O)NC(NC(=O)c1ccccc1)OC(C)=O | CC(=O)NC([N]C(=O)c1ccccc1)OC(C)=O + [H] | 462

chloro: Nc1cccc(C(=O)NCCl)c1 | Nc1[c]c(C(=O)NCCl)ccc1 + [H] | 469
H: CNC(=O)c1cccc(N)c1 | CNC(=O)c1[c]c(N)ccc1 + [H] | 469
cyano: N#CCNC(=O)c1cccc(N)c1 | N#CCNC(=O)c1[c]c(N)ccc1 + [H] | 469
amino: NCNC(=O)c1cccc(N)c1 | NCNC(=O)c1[c]c(N)ccc1 + [H] | 469
formyl: Nc1cccc(C(=O)NCC=O)c1 | Nc1[c]c(C(=O)NCC=O)ccc1 + [H] | 470
ethynyl: C#CCNC(=O)c1cccc(N)c1 | C#CCNC(=O)c1[c]c(N)ccc1 + [H] | 470
aminomethyl: NCCNC(=O)c1cccc(N)c1 | NCCNC(=O)c1[c]c(N)ccc1 + [H] | 470
mercapto: Nc1cccc(C(=O)NCS)c1 | Nc1[c]c(C(=O)NCS)ccc1 + [H] | 470

Hydrogenation of the C=O bond with [H][H]

substituent: molecule | product | reaction enthalpy (kJ/mol)
methylsulfonyl: CS(=O)(=O)c1cccc(C(=O)CF)c1 | CS(=O)(=O)c1cccc(C(O)CF)c1 | -77
carboxy: O=C(O)c1cccc(C(=O)CF)c1 | O=C(O)c1cccc(C(O)CF)c1 | -76
fluoro: O=C(CF)c1cccc(F)c1 | OC(CF)c1cccc(F)c1 | -76
carbamoyl: NC(=O)c1cccc(C(=O)CF)c1 | NC(=O)c1cccc(C(O)CF)c1 | -75
mercapto: O=C(CF)c1cccc(S)c1 | OC(CF)c1cccc(S)c1 | -75
vinyl: C=Cc1cccc(C(=O)CF)c1 | C=Cc1cccc(C(O)CF)c1 | -74
acetamido: CC(=O)Nc1cccc(C(=O)CF)c1 | CC(=O)Nc1cccc(C(O)CF)c1 | -74
dimethylamino: CN(C)c1cccc(C(=O)CF)c1 | CN(C)c1cccc(C(O)CF)c1 | -72